Tautomeric equilibria (calculated, gas phase, 298.15 K, from a machine-learned potential, ±0.5 kcal/mol)

tautomer A	tautomer B	ΔH (A to B) (kcal/mol)	ΔG (A to B) (kcal/mol)	B at equilibrium (%)
C=CCOC(=O)Cc1ccc(Cl)cc1	C=CCOC(O)=Cc1ccc(Cl)cc1	21.9	21.6	<1
NCC(=O)NCC=O	N=CC(O)NC=CO	33.7	33.8	<1
NCC(=O)NCC=O	NCC(O)=NC=CO	14.4	15.2	<1
NCC(=O)NCC=O	NC=C(O)NC=CO	30.9	31.4	<1
NCC(=O)NCC=O	NC=C(O)NCC=O	26.0	26.7	<1
C=COC(C=CC=O)C(=O)OC	C=COC(=CCC=O)C(=O)OC	-0.4	-0.8	80
C=COC(C=CC=O)C(=O)OC	C=COC(C=CC=O)=C(O)OC	16.3	16.1	<1
C=COC(C=CC=O)C(=O)OC	C=COC(=CC=CO)C(=O)OC	1.7	1.7	5
O=CCC(=O)NCC(F)(F)F	O=C(C=CO)NCC(F)(F)F	-2.2	-1.2	88
O=CCC(=O)NCC(F)(F)F	O=CC=C(O)NCC(F)(F)F	4.0	5.1	<1
O=CCC(=O)NCC(F)(F)F	O=CCC(O)=NCC(F)(F)F	12.5	12.8	<1
O=CCC(=O)NCC(F)(F)F	OC=CC(O)=NCC(F)(F)F	11.3	12.3	<1
CC(=O)Nc1c[nH]c(CO)n1	C=C(O)Nc1cnc(CO)[nH]1	28.9	29.0	<1
CC(=O)Nc1c[nH]c(CO)n1	CC(=O)Nc1cnc(CO)[nH]1	2.2	2.3	2
CC(=O)Nc1c[nH]c(CO)n1	C=C(O)Nc1c[nH]c(CO)n1	25.5	26.3	<1
CC(=O)Nc1c[nH]c(CO)n1	CC(O)=Nc1cnc(CO)[nH]1	13.1	13.7	<1
FC(F)(F)c1nc(CCc2cnccn2)ns1	FC(F)(F)c1nc(CC=C2C=NC=CN2)ns1	18.6	18.4	<1